Geometry and vibrations (computed, isolated molecules, Å, at the energy minimum)

CP(C)c1cc(S(C)(=O)=O)ccc1F, C9H12FO2PS

Vibrational wavenumbers, cm⁻¹: 31, 48, 90, 105, 108, 187, 191, 202, 219, 238, 256, 269, 279, 280, 313, 354, 371, 433, 464, 495, 514, 530, 592, 653, 686, 715, 732, 737, 781, 833, 847, 867, 887, 919, 938, 971, 975, 976, 979, 1093, 1125, 1149, 1194, 1255, 1283, 1318, 1320, 1333, 1352, 1379, 1412, 1459, 1462, 1468, 1471, 1478, 1485, 1506, 1614, 1636, 3030, 3036, 3060, 3120, 3123, 3129, 3145, 3166, 3176, 3207, 3211, 3220
Zero-point energy: 5.361 eV
Entropy at 298.15 K (vibrations below 60 cm^-1 counted as 60): 510.0 J/(mol K)
Rotational constants (GHz): 0.976, 0.333, 0.272

26
CP(C)c1cc(S(C)(=O)=O)ccc1F
H -0.88 3.22 -3.40
C 1.33 -2.01 2.73
O -2.51 2.86 -1.11
C -1.08 0.75 -0.64
H 3.75 -0.59 1.64
C 0.13 0.28 -0.13
H 2.36 0.52 1.67
P 1.78 -1.78 0.96
C -2.14 -1.34 -0.20
C -0.84 2.22 -2.98
H -3.00 -2.00 -0.19
F -0.87 -3.07 0.73
H -1.60 1.59 -3.41
O -0.07 3.14 -0.68
H 3.13 0.07 0.13
H 0.15 1.79 -3.11
C -2.22 -0.04 -0.67
H 0.96 -1.09 3.18
H 2.22 -2.33 3.27
C 2.84 -0.29 1.12
C -0.93 -1.80 0.29
H 0.58 -2.79 2.82
S -1.16 2.40 -1.25
C 0.23 -1.03 0.35
H 0.97 0.95 -0.11
H -3.15 0.37 -1.03

CP(C)c1cc(S)c(C#N)o1, C7H8NOPS

Vibrational wavenumbers, cm⁻¹: 31, 75, 97, 130, 155, 190, 197, 201, 217, 220, 270, 330, 352, 402, 471, 474, 596, 646, 657, 663, 691, 727, 832, 843, 894, 922, 945, 959, 976, 1067, 1124, 1194, 1259, 1318, 1333, 1366, 1465, 1471, 1477, 1484, 1518, 1603, 2270, 2694, 3037, 3039, 3128, 3128, 3135, 3137, 3262
Zero-point energy: 3.637 eV
Entropy at 298.15 K (vibrations below 60 cm^-1 counted as 60): 463.9 J/(mol K)
Rotational constants (GHz): 1.467, 0.481, 0.400

19
CP(C)c1cc(S)c(C#N)o1
S 2.37 2.40 2.33
C 1.38 1.41 1.29
C -2.52 -0.66 -0.61
H 0.34 0.04 2.74
H -3.03 0.11 -0.03
H 2.89 3.14 1.35
H -0.11 -1.91 -1.69
C 1.26 1.44 -0.07
C 0.51 0.36 1.73
C -0.07 -0.16 0.61
H -3.26 -1.40 -0.92
H -2.07 -0.21 -1.49
P -1.28 -1.51 0.45
H -1.11 -3.29 -1.18
C -0.43 -2.51 -0.83
N 2.43 2.99 -1.75
C 1.88 2.27 -1.02
H 0.44 -3.00 -0.40
O 0.38 0.49 -0.50